Computed effects of one substituent (gas phase, 298.15 K, from a machine-learned potential, ±3 kJ/mol):

**Bond dissociation enthalpy**

substituent: molecule | product | bond dissociation enthalpy (kJ/mol)
amino: N#Cc1ccc(-c2cccc(N)c2)cc1 | N#Cc1ccc(-c2[c]ccc(N)c2)cc1 + [H] | 475.4
propynyl: CC#Cc1cccc(-c2ccc(C#N)cc2)c1 | CC#Cc1cc[c]c(-c2ccc(C#N)cc2)c1 + [H] | 472.3
vinyl: C=Cc1cccc(-c2ccc(C#N)cc2)c1 | C=Cc1cc[c]c(-c2ccc(C#N)cc2)c1 + [H] | 472.6
H: N#Cc1ccc(-c2ccccc2)cc1 | N#Cc1ccc(-c2[c]cccc2)cc1 + [H] | 471.0
acetamido: CC(=O)Nc1cccc(-c2ccc(C#N)cc2)c1 | CC(=O)Nc1cc[c]c(-c2ccc(C#N)cc2)c1 + [H] | 473.7
nitro: N#Cc1ccc(-c2cccc([N+](=O)[O-])c2)cc1 | N#Cc1ccc(-c2[c]ccc([N+](=O)[O-])c2)cc1 + [H] | 473.5

**Deprotonation enthalpy**

substituent: molecule | product | deprotonation enthalpy (kJ/mol)
dimethylamino: COc1cccc2cc(N(C)C)[nH]c12 | COc1cccc2cc(N(C)C)[n-]c12 | 1450.7
chloro: COc1cccc2cc(Cl)[nH]c12 | COc1cccc2cc(Cl)[n-]c12 | 1432.5
methoxycarbonyl: COC(=O)c1cc2cccc(OC)c2[nH]1 | COC(=O)c1cc2cccc(OC)c2[n-]1 | 1441.6
trifluoromethyl: COc1cccc2cc(C(F)(F)F)[nH]c12 | COc1cccc2cc(C(F)(F)F)[n-]c12 | 1411.9
methyl: COc1cccc2cc(C)[nH]c12 | COc1cccc2cc(C)[n-]c12 | 1465.4
tert-butyl: COc1cccc2cc(C(C)(C)C)[nH]c12 | COc1cccc2cc(C(C)(C)C)[n-]c12 | 1455.6
methylthio: COc1cccc2cc(SC)[nH]c12 | COc1cccc2cc(SC)[n-]c12 | 1450.1
aminomethyl: COc1cccc2cc(CN)[nH]c12 | COc1cccc2cc(CN)[n-]c12 | 1463.9

**Hydration of the carbonyl group with O**

substituent: molecule | product | reaction enthalpy (kJ/mol)
isopropyl: CC(C)C(O)C(=O)CC#N | CC(C)C(O)C(O)(O)CC#N | -35.4
nitro: N#CCC(=O)C(O)[N+](=O)[O-] | N#CCC(O)(O)C(O)[N+](=O)[O-] | -51.6
carboxy: N#CCC(=O)C(O)C(=O)O | N#CCC(O)(O)C(O)C(=O)O | -39.1
4-nitrophenyl: N#CCC(=O)C(O)c1ccc([N+](=O)[O-])cc1 | N#CCC(O)(O)C(O)c1ccc([N+](=O)[O-])cc1 | -38.7
methoxymethyl: COCC(O)C(=O)CC#N | COCC(O)C(O)(O)CC#N | -45.7
H: N#CCC(=O)CO | N#CCC(O)(O)CO | -39.2